Bond strengths of CC(C)C1CC(C=O)CCC1=O, calculated (isolated molecules, 298.15 K, ±0.5 kcal/mol)

bond,radicals formed,bond dissociation enthalpy (kcal/mol)
C-C,[CH3] + C[CH]C1CC(C=O)CCC1=O,87.5
C-C,C[CH]C + O=CC1C[CH]C(=O)CC1,78.8
C-C,CC(C)C1C[CH]CCC1=O + [CH]=O,82.3
C-H,[CH2]C(C)C1CC(C=O)CCC1=O + [H],101.7
C-H,C[C](C)C1CC(C=O)CCC1=O + [H],96.3
C-H,CC(C)[C]1CC(C=O)CCC1=O + [H],87.9
C-H,CC(C)C1[CH]C(C=O)CCC1=O + [H],98.4
C-H,CC(C)C1C[C](C=O)CCC1=O + [H],87.4
C-H,CC(C)C1CC([C]=O)CCC1=O + [H],89.3
C-H,CC(C)C1CC(C=O)[CH]CC1=O + [H],99.0
C-H,CC(C)C1CC(C=O)C[CH]C1=O + [H],91.2